# Computed conformers (gas phase, atoms numbered as in the SMILES, hydrogens last, from a machine-learned potential, ±0.1 kcal/mol)

## CC(=O)COC(=O)CC(C)=O

{"conformer": "1", "shape": "C1-C2-C4-O5 -170°; C2-C4-O5-C6 72°; C4-O5-C6-O7 3°; O5-C6-C8-C9 77°; C6-C8-C9-C10 45°", "relative_energy_kcal_per_mol": 0.00}
{"conformer": "2", "shape": "C1-C2-C4-O5 -170°; C2-C4-O5-C6 72°; C4-O5-C6-O7 2°; O5-C6-C8-C9 60°; C6-C8-C9-C10 52°", "relative_energy_kcal_per_mol": 0.11}
{"conformer": "3", "shape": "C1-C2-C4-O5 174°; C2-C4-O5-C6 -71°; C4-O5-C6-O7 -8°; O5-C6-C8-C9 167°; C6-C8-C9-C10 75°", "relative_energy_kcal_per_mol": 0.69}
{"conformer": "4", "shape": "C1-C2-C4-O5 -174°; C2-C4-O5-C6 70°; C4-O5-C6-O7 8°; O5-C6-C8-C9 173°; C6-C8-C9-C10 -65°", "relative_energy_kcal_per_mol": 0.75}
{"conformer": "5", "shape": "C1-C2-C4-O5 170°; C2-C4-O5-C6 -73°; C4-O5-C6-O7 -1°; O5-C6-C8-C9 82°; C6-C8-C9-C10 179°", "relative_energy_kcal_per_mol": 1.06}

## FC(F)(F)O[C@@H]1CCC[C@@H](/N=C/c2ccsn2)C1

{"conformer": "1", "shape": "F1-C2-O5-C6 59°; C2-O5-C6-C7 -116°; C9-C10-N11-C12 -119°; N11-C12-C13-C14 1°; O5 on C6 equatorial; N11 on C10 axial", "relative_energy_kcal_per_mol": 0.00}
{"conformer": "2", "shape": "F1-C2-O5-C6 61°; C2-O5-C6-C7 -125°; C9-C10-N11-C12 -121°; N11-C12-C13-C14 1°; O5 on C6 equatorial; N11 on C10 axial", "relative_energy_kcal_per_mol": 0.00}
{"conformer": "3", "shape": "F1-C2-O5-C6 177°; C2-O5-C6-C7 -107°; C9-C10-N11-C12 -116°; N11-C12-C13-C14 2°; O5 on C6 equatorial; N11 on C10 axial", "relative_energy_kcal_per_mol": 0.01}
{"conformer": "4", "shape": "F1-C2-O5-C6 58°; C2-O5-C6-C7 -110°; C9-C10-N11-C12 -119°; N11-C12-C13-C14 0°; O5 on C6 axial; N11 on C10 equatorial", "relative_energy_kcal_per_mol": 0.07}
{"conformer": "5", "shape": "F1-C2-O5-C6 59°; C2-O5-C6-C7 -114°; C9-C10-N11-C12 -120°; N11-C12-C13-C14 0°; O5 on C6 axial; N11 on C10 equatorial", "relative_energy_kcal_per_mol": 0.09}

## FC(F)(F)O[C@@H]1CCC[C@@H](/N=C\c2ccsn2)C1

{"conformer": "1", "shape": "F1-C2-O5-C6 -53°; C2-O5-C6-C7 -138°; C9-C10-N11-C12 -147°; N11-C12-C13-C14 158°; O5 on C6 axial; N11 on C10 equatorial", "relative_energy_kcal_per_mol": 0.00}
{"conformer": "2", "shape": "F1-C2-O5-C6 -42°; C2-O5-C6-C7 -69°; C9-C10-N11-C12 -149°; N11-C12-C13-C14 165°; O5 on C6 axial; N11 on C10 equatorial", "relative_energy_kcal_per_mol": 1.23}
{"conformer": "3", "shape": "F1-C2-O5-C6 76°; C2-O5-C6-C7 -73°; C9-C10-N11-C12 -101°; N11-C12-C13-C14 29°; O5 on C6 axial; N11 on C10 equatorial", "relative_energy_kcal_per_mol": 1.39}
{"conformer": "4", "shape": "F1-C2-O5-C6 -56°; C2-O5-C6-C7 -139°; C9-C10-N11-C12 -163°; N11-C12-C13-C14 44°; O5 on C6 axial; N11 on C10 equatorial", "relative_energy_kcal_per_mol": 1.68}
{"conformer": "5", "shape": "F1-C2-O5-C6 65°; C2-O5-C6-C7 -143°; C9-C10-N11-C12 -154°; N11-C12-C13-C14 170°", "relative_energy_kcal_per_mol": 6.15}

## FC(F)(F)O[C@@H]1CCC[C@H](/N=C/c2ccsn2)C1

{"conformer": "1", "shape": "F1-C2-O5-C6 -58°; C2-O5-C6-C7 -129°; C9-C10-N11-C12 119°; N11-C12-C13-C14 -1°; O5 on C6 equatorial; N11 on C10 equatorial", "relative_energy_kcal_per_mol": 0.00}
{"conformer": "2", "shape": "F1-C2-O5-C6 57°; C2-O5-C6-C7 -111°; C9-C10-N11-C12 119°; N11-C12-C13-C14 -1°; O5 on C6 equatorial; N11 on C10 equatorial", "relative_energy_kcal_per_mol": 0.00}
{"conformer": "3", "shape": "F1-C2-O5-C6 61°; C2-O5-C6-C7 -123°; C9-C10-N11-C12 120°; N11-C12-C13-C14 0°; O5 on C6 equatorial; N11 on C10 equatorial", "relative_energy_kcal_per_mol": 0.01}
{"conformer": "4", "shape": "F1-C2-O5-C6 44°; C2-O5-C6-C7 -168°; C9-C10-N11-C12 120°; N11-C12-C13-C14 0°; O5 on C6 equatorial; N11 on C10 equatorial", "relative_energy_kcal_per_mol": 0.86}